**Enthalpies of homolysis (calculated, isolated molecules, 298.15 K, from a machine-learned potential, ±2 kJ/mol)**

COC(=O)CCc1cccc(S)c1

bond: radicals formed; enthalpy of homolysis (kJ/mol)
C-C: [CH2]C(=O)OC + [CH2]c1cccc(S)c1; 313
S-H: COC(=O)CCc1cccc([S])c1 + [H] (hydrogen atom); 336
C-S: COC(=O)CCc1c[c]ccc1 + [SH] (sulfanyl radical); 368
C-O: [CH3] (methyl radical) + [O]C(=O)CCc1cccc(S)c1; 369
C-H: COC(=O)C[CH]c1cccc(S)c1 + [H] (hydrogen atom); 372
C-H: COC(=O)[CH]Cc1cccc(S)c1 + [H] (hydrogen atom); 396
C-C: CO[C]=O + [CH2]Cc1cccc(S)c1; 397
C-H: [CH2]OC(=O)CCc1cccc(S)c1 + [H] (hydrogen atom); 417
C-O: C[O] (methoxy radical) + O=[C]CCc1cccc(S)c1; 422
C-C: [CH2]CC(=O)OC + Sc1c[c]ccc1; 434
C-H: COC(=O)CCc1c[c]cc(S)c1 + [H] (hydrogen atom); 471
C-H: COC(=O)CCc1[c]ccc(S)c1 + [H] (hydrogen atom); 473
C-H: COC(=O)CCc1[c]c(S)ccc1 + [H] (hydrogen atom); 475
C-H: COC(=O)CCc1cc[c]c(S)c1 + [H] (hydrogen atom); 475

CC(=O)C(C=O)NC(=O)c1ccccc1

C-C: C[C]=O (acetyl radical) + O=C[CH]NC(=O)c1ccccc1; 264
C-C: CC(=O)[CH]NC(=O)c1ccccc1 + [CH]=O (formyl radical); 268
C-H: CC(=O)[C](C=O)NC(=O)c1ccccc1 + [H] (hydrogen atom); 333
C-N: CC(=O)[CH]C=O + [NH]C(=O)c1ccccc1; 363
C-C: [CH3] (methyl radical) + O=[C]C(C=O)NC(=O)c1ccccc1; 367
C-H: CC(=O)C([C]=O)NC(=O)c1ccccc1 + [H] (hydrogen atom); 382
C-H: [CH2]C(=O)C(C=O)NC(=O)c1ccccc1 + [H] (hydrogen atom); 402
C-N: CC(=O)C([NH])C=O + O=[C]c1ccccc1; 412
C-C: CC(=O)C(C=O)N[C]=O + [c]1ccccc1 (phenyl radical); 432
N-H: CC(=O)C(C=O)[N]C(=O)c1ccccc1 + [H] (hydrogen atom); 461
C-H: CC(=O)C(C=O)NC(=O)c1[c]cccc1 + [H] (hydrogen atom); 465
C-H: CC(=O)C(C=O)NC(=O)c1c[c]ccc1 + [H] (hydrogen atom); 473
C-H: CC(=O)C(C=O)NC(=O)c1cc[c]cc1 + [H] (hydrogen atom); 473

CC(=O)OCOC(=O)C(O)[N+](=O)[O-]

C-N: CC(=O)OCOC(=O)[CH]O + O=[N+][O-]; 184
C-C: CC(=O)OCO[C]=O + O=[N+]([O-])[CH]O; 319
C-O: CC([O])=O + [CH2]OC(=O)C(O)[N+](=O)[O-]; 379
C-H: CC(=O)OCOC(=O)[C](O)[N+](=O)[O-] + [H] (hydrogen atom); 383
C-O: [CH2]OC(C)=O + [O]C(=O)C(O)[N+](=O)[O-]; 397
C-C: [CH3] (methyl radical) + O=[C]OCOC(=O)C(O)[N+](=O)[O-]; 405
C-O: C[C]=O (acetyl radical) + [O]COC(=O)C(O)[N+](=O)[O-]; 406
C-O: CC(=O)OCOC(=O)[CH][N+](=O)[O-] + [OH] (hydroxyl radical); 407
C-O: CC(=O)OC[O] + O=[C]C(O)[N+](=O)[O-]; 412
C-H: [CH2]C(=O)OCOC(=O)C(O)[N+](=O)[O-] + [H] (hydrogen atom); 415
C-H: CC(=O)O[CH]OC(=O)C(O)[N+](=O)[O-] + [H] (hydrogen atom); 432
O-H: CC(=O)OCOC(=O)C([O])[N+](=O)[O-] + [H] (hydrogen atom); 467

C#CC1CCC(C#N)N1

C-H: C#C[C]1CCC(C#N)N1 + [H] (hydrogen atom); 334
C-H: C#CC1CC[C](C#N)N1 + [H] (hydrogen atom); 338
N-H: C#CC1CCC(C#N)[N]1 + [H] (hydrogen atom); 407
C-H: C#CC1C[CH]C(C#N)N1 + [H] (hydrogen atom); 414
C-H: C#CC1[CH]CC(C#N)N1 + [H] (hydrogen atom); 415
C-C: C#CC1CC[CH]N1 + [C]#N; 464
C-C: [C]#C + N#CC1CC[CH]N1; 485
C-H: [C]#CC1CCC(C#N)N1 + [H] (hydrogen atom); 556

C=CC(=O)OCC#CC

C-O: C=CC([O])=O + [CH2]C#CC; 315
C-H: C=CC(=O)O[CH]C#CC + [H] (hydrogen atom); 364
C-H: [CH2]C#CCOC(=O)C=C + [H] (hydrogen atom); 383
C-O: C=C[C]=O + CC#CC[O]; 417
C-C: [CH]=C (vinyl radical) + CC#CCO[C]=O; 438
C-H: [CH]=CC(=O)OCC#CC + [H] (hydrogen atom); 470
C-H: C=[C]C(=O)OCC#CC + [H] (hydrogen atom); 470
C-C: [CH2]OC(=O)C=C + [C]#CC; 505
C-C: [C]#CCOC(=O)C=C + [CH3] (methyl radical); 530

O=[N+]([O-])c1cc(-c2ccccc2)cc([N+](=O)[O-])c1

C-N: O=[N+][O-] + O=[N+]([O-])c1c[c]cc(-c2ccccc2)c1; 299
C-H: O=[N+]([O-])c1cc(-c2[c]cccc2)cc([N+](=O)[O-])c1 + [H] (hydrogen atom); 472
C-H: O=[N+]([O-])c1cc(-c2c[c]ccc2)cc([N+](=O)[O-])c1 + [H] (hydrogen atom); 474
C-H: O=[N+]([O-])c1cc(-c2cc[c]cc2)cc([N+](=O)[O-])c1 + [H] (hydrogen atom); 474
C-H: O=[N+]([O-])c1[c]c(-c2ccccc2)cc([N+](=O)[O-])c1 + [H] (hydrogen atom); 484
C-H: O=[N+]([O-])c1[c]c([N+](=O)[O-])cc(-c2ccccc2)c1 + [H] (hydrogen atom); 498
C-C: O=[N+]([O-])c1c[c]cc([N+](=O)[O-])c1 + [c]1ccccc1 (phenyl radical); 502

C=Cc1cc(CC)n[nH]1

C-C: [CH2]c1cc(C=C)[nH]n1 + [CH3] (methyl radical); 333
C-H: C=Cc1cc([CH]C)n[nH]1 + [H] (hydrogen atom); 374
N-H: C=CC1=CC(CC)=N[N]1 + [H] (hydrogen atom); 412
C-H: [CH2]Cc1cc(C=C)[nH]n1 + [H] (hydrogen atom); 425
C-H: C=[C]c1cc(CC)n[nH]1 + [H] (hydrogen atom); 438
C-C: C=Cc1c[c]n[nH]1 + [CH2]C (ethyl radical); 453
C-H: [CH]=Cc1cc(CC)n[nH]1 + [H] (hydrogen atom); 464
C-H: C=Cc1[c]c(CC)n[nH]1 + [H] (hydrogen atom); 503
C-C: [CH]=C (vinyl radical) + CCc1c[c][nH]n1; 516